Calculated bond dissociation enthalpies (isolated molecules, 298.15 K, ±0.02 eV)

O=C(O)c1nc2ccc(O)cc2[nH]1

bond	radicals formed	bond dissociation enthalpy (eV)
C-H	O=C(O)c1nc2ccc(O)[c]c2[nH]1 + [H] (hydrogen atom)	4.995
C-H	O=C(O)c1nc2[c]cc(O)cc2[nH]1 + [H] (hydrogen atom)	4.986
O-H	[O]C(=O)c1nc2ccc(O)cc2[nH]1 + [H] (hydrogen atom)	4.949
C-H	O=C(O)c1nc2c[c]c(O)cc2[nH]1 + [H] (hydrogen atom)	4.934
C-O	O=[C]c1nc2ccc(O)cc2[nH]1 + [OH] (hydroxyl radical)	4.888
C-C	O=[C]O + Oc1ccc2n[c][nH]c2c1	4.844
C-O	O=C(O)c1nc2cc[c]cc2[nH]1 + [OH] (hydroxyl radical)	4.834
N-H	O=C(O)C1=Nc2ccc(O)cc2[N]1 + [H] (hydrogen atom)	4.386
O-H	[O]c1ccc2nc(C(=O)O)[nH]c2c1 + [H] (hydrogen atom)	3.732

O=Cc1ccc2nc(Br)[nH]c2c1

bond	radicals formed	bond dissociation enthalpy (eV)
C-H	O=Cc1c[c]c2nc(Br)[nH]c2c1 + [H] (hydrogen atom)	4.998
C-H	O=Cc1[c]c2[nH]c(Br)nc2cc1 + [H] (hydrogen atom)	4.986
C-H	O=Cc1[c]cc2nc(Br)[nH]c2c1 + [H] (hydrogen atom)	4.939
C-C	[CH]=O (formyl radical) + Brc1nc2cc[c]cc2[nH]1	4.354
N-H	O=Cc1ccc2c(c1)[N]C(Br)=N2 + [H] (hydrogen atom)	4.324
C-H	O=[C]c1ccc2nc(Br)[nH]c2c1 + [H] (hydrogen atom)	3.955
C-Br	O=Cc1ccc2n[c][nH]c2c1 + [Br] (bromine atom)	3.616

O=Cc1ccc2nc(C(F)(F)F)[nH]c2c1

bond	radicals formed	bond dissociation enthalpy (eV)
C-F	O=Cc1ccc2nc([C](F)F)[nH]c2c1 + [F] (fluorine atom)	5.498
C-H	O=Cc1c[c]c2nc(C(F)(F)F)[nH]c2c1 + [H] (hydrogen atom)	5.003
C-H	O=Cc1[c]c2[nH]c(C(F)(F)F)nc2cc1 + [H] (hydrogen atom)	4.985
C-H	O=Cc1[c]cc2nc(C(F)(F)F)[nH]c2c1 + [H] (hydrogen atom)	4.942
C-C	O=Cc1ccc2n[c][nH]c2c1 + F[C](F)F	4.761
N-H	O=Cc1ccc2c(c1)[N]C(C(F)(F)F)=N2 + [H] (hydrogen atom)	4.470
C-C	[CH]=O (formyl radical) + FC(F)(F)c1nc2cc[c]cc2[nH]1	4.331
C-H	O=[C]c1ccc2nc(C(F)(F)F)[nH]c2c1 + [H] (hydrogen atom)	3.956

O=Cc1ccc2nc(C3CC3)[nH]c2c1

bond	radicals formed	bond dissociation enthalpy (eV)
C-C	O=Cc1ccc2n[c][nH]c2c1 + [CH]1CC1	5.233
C-H	O=Cc1[c]c2[nH]c(C3CC3)nc2cc1 + [H] (hydrogen atom)	5.015
C-H	O=Cc1c[c]c2nc(C3CC3)[nH]c2c1 + [H] (hydrogen atom)	4.979
C-H	O=Cc1[c]cc2nc(C3CC3)[nH]c2c1 + [H] (hydrogen atom)	4.930
C-H	O=Cc1ccc2nc(C3[CH]C3)[nH]c2c1 + [H] (hydrogen atom)	4.732
C-C	[CH]=O (formyl radical) + [c]1ccc2nc(C3CC3)[nH]c2c1	4.393
C-H	O=Cc1ccc2nc([C]3CC3)[nH]c2c1 + [H] (hydrogen atom)	4.369
N-H	O=Cc1ccc2c(c1)[N]C(C1CC1)=N2 + [H] (hydrogen atom)	4.260
C-H	O=[C]c1ccc2nc(C3CC3)[nH]c2c1 + [H] (hydrogen atom)	3.948

O=Cc1ccc2nc(CO)[nH]c2c1

bond	radicals formed	bond dissociation enthalpy (eV)
C-H	O=Cc1c[c]c2nc(CO)[nH]c2c1 + [H] (hydrogen atom)	4.978
C-H	O=Cc1[c]c2[nH]c(CO)nc2cc1 + [H] (hydrogen atom)	4.966
C-H	O=Cc1[c]cc2nc(CO)[nH]c2c1 + [H] (hydrogen atom)	4.929
C-C	O=Cc1ccc2n[c][nH]c2c1 + [CH2]O	4.609
O-H	[O]Cc1nc2ccc(C=O)cc2[nH]1 + [H] (hydrogen atom)	4.568
C-C	[CH]=O (formyl radical) + OCc1nc2cc[c]cc2[nH]1	4.378
N-H	O=Cc1ccc2c(c1)[N]C(CO)=N2 + [H] (hydrogen atom)	4.371
C-H	O=[C]c1ccc2nc(CO)[nH]c2c1 + [H] (hydrogen atom)	3.944
C-O	[CH2]c1nc2ccc(C=O)cc2[nH]1 + [OH] (hydroxyl radical)	3.575
C-H	O=Cc1ccc2nc([CH]O)[nH]c2c1 + [H] (hydrogen atom)	3.547

O=Cc1ccc2nc(Cl)[nH]c2c1

bond	radicals formed	bond dissociation enthalpy (eV)
C-H	O=Cc1c[c]c2nc(Cl)[nH]c2c1 + [H] (hydrogen atom)	4.998
C-H	O=Cc1[c]c2[nH]c(Cl)nc2cc1 + [H] (hydrogen atom)	4.988
C-H	O=Cc1[c]cc2nc(Cl)[nH]c2c1 + [H] (hydrogen atom)	4.939
C-C	[CH]=O (formyl radical) + Clc1nc2cc[c]cc2[nH]1	4.355
N-H	O=Cc1ccc2c(c1)[N]C(Cl)=N2 + [H] (hydrogen atom)	4.307
C-Cl	O=Cc1ccc2n[c][nH]c2c1 + [Cl] (chlorine atom)	4.277
C-H	O=[C]c1ccc2nc(Cl)[nH]c2c1 + [H] (hydrogen atom)	3.956

O=Cc1ccc2nc(F)[nH]c2c1

bond	radicals formed	bond dissociation enthalpy (eV)
C-F	O=Cc1ccc2n[c][nH]c2c1 + [F] (fluorine atom)	5.639
C-H	O=Cc1c[c]c2nc(F)[nH]c2c1 + [H] (hydrogen atom)	4.998
C-H	O=Cc1[c]c2[nH]c(F)nc2cc1 + [H] (hydrogen atom)	4.994
C-H	O=Cc1[c]cc2nc(F)[nH]c2c1 + [H] (hydrogen atom)	4.938
C-C	[CH]=O (formyl radical) + Fc1nc2cc[c]cc2[nH]1	4.363
N-H	O=Cc1ccc2c(c1)[N]C(F)=N2 + [H] (hydrogen atom)	4.226
C-H	O=[C]c1ccc2nc(F)[nH]c2c1 + [H] (hydrogen atom)	3.958

O=Cc1ccc2nc[nH]c2c1

bond	radicals formed	bond dissociation enthalpy (eV)
C-H	O=Cc1ccc2n[c][nH]c2c1 + [H] (hydrogen atom)	5.030
C-H	O=Cc1c[c]c2nc[nH]c2c1 + [H] (hydrogen atom)	4.985
C-H	O=Cc1[c]c2[nH]cnc2cc1 + [H] (hydrogen atom)	4.966
C-H	O=Cc1[c]cc2nc[nH]c2c1 + [H] (hydrogen atom)	4.934
N-H	O=Cc1ccc2c(c1)[N]C=N2 + [H] (hydrogen atom)	4.413
C-C	[CH]=O (formyl radical) + [c]1ccc2nc[nH]c2c1	4.363
C-H	O=[C]c1ccc2nc[nH]c2c1 + [H] (hydrogen atom)	3.949